Isomers (computed, isolated molecules, 298.15 K)

C2H8Si (±0.17 kcal/mol):

isomer	ΔH relative to the lowest isomer listed (kcal/mol)
C[SiH2]C	0.0
CC[SiH3]	12.8

C13H22N2O2Si (±0.8 kcal/mol):

isomer	ΔH relative to the lowest isomer listed (kcal/mol)
Cc1cc(N)c(CN)c(C(=O)OC[Si](C)(C)C)c1	0.0
COc1ccc([C@H](N)C(=O)NC[Si](C)(C)C)cc1	9.1

C11H9FO2 (±0.2 kcal/mol):

isomer	ΔH relative to the lowest isomer listed (kcal/mol)
O=C(O)/C=C/C=C/c1ccc(F)cc1	0.0
O=C(O)/C=C\C=C\c1ccc(F)cc1	0.9
O=C(O)/C=C/C=C\c1ccc(F)cc1	2.6
O=C(O)/C=C\C=C/c1ccc(F)cc1	4.2

C13H14O4 (±0.7 kcal/mol):

isomer	ΔH relative to the lowest isomer listed (kcal/mol)
Cc1ccc([C@H]2COC(=O)[C@H]2CC(=O)O)cc1	0.0
CC(=O)O/C=C/C(=O)OCCc1ccccc1	25.7
O=C(CCc1ccccc1)OC(=O)C[C@H]1CO1	43.9

C6H7NO4 (±0.2 kcal/mol):

isomer	ΔH relative to the lowest isomer listed (kcal/mol)
C=C/C=N/OC(=O)CC(=O)O	0.0
C=C/C=N\OC(=O)CC(=O)O	0.6

C8H10N2O3Si (±0.6 kcal/mol):

isomer	ΔH relative to the lowest isomer listed (kcal/mol)
O=[N+]([O-])c1ccc(/C(C[SiH3])=N/O)cc1	0.0
O=N[C@H](C[SiH3])c1ccc([N+](=O)[O-])cc1	20.3

C2H6N2S (±0.15 kcal/mol):

isomer	ΔH relative to the lowest isomer listed (kcal/mol)
N[N@]1C[C@@H]1S	0.0
N[N@]1C[C@H]1S	0.4

C12H16FN5OS (±0.3 kcal/mol):

isomer	ΔH relative to the lowest isomer listed (kcal/mol)
CO[C@]1(C)CCc2c(c[nH]c2[C@H](F)Nc2nnns2)C1	0.0
CO[C@]1(C)CCc2c(c[nH]c2[C@@H](F)Nc2nnns2)C1	0.8